Calculated electron affinities of radicals (isolated molecules, 298.15 K, ±2 kJ/mol)

radical,anion,electron affinity (kJ/mol)
COCC([O])(C#N)CCC#N,COCC([O-])(C#N)CCC#N,338
COCC(O)(C#N)C[CH]C#N,COCC(O)(C#N)C[CH-]C#N,198
COCC([O])(C#N)c1ccc(N)cc1,COCC([O-])(C#N)c1ccc(N)cc1,289
COCC(O)(C#N)c1ccc([NH])cc1,COCC(O)(C#N)c1ccc([NH-])cc1,198
COC[C](O)C#N,COC[C-](O)C#N,131
COCC([O])C#N,COCC([O-])C#N,286
COCCC([O])(C#N)[Si](C)(C)C,COCCC([O-])(C#N)[Si](C)(C)C,244
COc1ccc(C([O])(C#N)CC(F)F)cc1,COc1ccc(C([O-])(C#N)CC(F)F)cc1,335